Calculated bond dissociation enthalpies (gas phase, 298.15 K, ±0.6 kcal/mol)

**CCOS(=O)(=O)c1ccccc1**

bond  radicals formed                  bond dissociation enthalpy (kcal/mol)
O-S   CC[O] + O=[S](=O)c1ccccc1        80.8
C-S   CCO[S](=O)=O + [c]1ccccc1        88.7
C-O   [CH2]C + [O]S(=O)(=O)c1ccccc1    89.3
C-C   [CH3] + [CH2]OS(=O)(=O)c1ccccc1  91.9
C-H   C[CH]OS(=O)(=O)c1ccccc1 + [H]    98.6
C-H   [CH2]COS(=O)(=O)c1ccccc1 + [H]   103.2
C-H   CCOS(=O)(=O)c1cc[c]cc1 + [H]     113.1
C-H   CCOS(=O)(=O)c1c[c]ccc1 + [H]     113.3
C-H   CCOS(=O)(=O)c1[c]cccc1 + [H]     114.9

**COC(=O)COS(=O)(=O)c1ccccc1**

bond  radicals formed                       bond dissociation enthalpy (kcal/mol)
O-S   COC(=O)C[O] + O=[S](=O)c1ccccc1       80.7
C-O   [CH2]C(=O)OC + [O]S(=O)(=O)c1ccccc1   81.2
C-S   COC(=O)CO[S](=O)=O + [c]1ccccc1       87.5
C-O   [CH3] + [O]C(=O)COS(=O)(=O)c1ccccc1   89.8
C-C   CO[C]=O + [CH2]OS(=O)(=O)c1ccccc1     90.9
C-H   COC(=O)[CH]OS(=O)(=O)c1ccccc1 + [H]   93.7
C-H   [CH2]OC(=O)COS(=O)(=O)c1ccccc1 + [H]  100.2
C-O   C[O] + O=[C]COS(=O)(=O)c1ccccc1       100.5
C-H   COC(=O)COS(=O)(=O)c1cc[c]cc1 + [H]    113.1
C-H   COC(=O)COS(=O)(=O)c1c[c]ccc1 + [H]    113.3
C-H   COC(=O)COS(=O)(=O)c1[c]cccc1 + [H]    115.3

**COC(=O)c1cccc(S(=O)(=O)OC)c1**

bond  radicals formed                         bond dissociation enthalpy (kcal/mol)
O-S   COC(=O)c1cccc([S](=O)=O)c1 + C[O]       79.6
C-O   COC(=O)c1cccc(S([O])(=O)=O)c1 + [CH3]   86.1
C-S   COC(=O)c1c[c]ccc1 + CO[S](=O)=O         87.4
C-O   [CH3] + COS(=O)(=O)c1cccc(C([O])=O)c1   88.1
C-H   [CH2]OC(=O)c1cccc(S(=O)(=O)OC)c1 + [H]  99.5
C-O   C[O] + COS(=O)(=O)c1cccc([C]=O)c1       100.8
C-H   [CH2]OS(=O)(=O)c1cccc(C(=O)OC)c1 + [H]  101.3
C-C   CO[C]=O + COS(=O)(=O)c1c[c]ccc1         106.8
C-H   COC(=O)c1c[c]cc(S(=O)(=O)OC)c1 + [H]    112.9
C-H   COC(=O)c1cc[c]c(S(=O)(=O)OC)c1 + [H]    114.1
C-H   COC(=O)c1[c]ccc(S(=O)(=O)OC)c1 + [H]    114.5
C-H   COC(=O)c1[c]c(S(=O)(=O)OC)ccc1 + [H]    116.0

**COCc1cccc(S(=O)(=O)OC)c1**

bond  radicals formed                     bond dissociation enthalpy (kcal/mol)
C-O   C[O] + [CH2]c1cccc(S(=O)(=O)OC)c1   72.9
O-S   COCc1cccc([S](=O)=O)c1 + C[O]       80.2
C-H   CO[CH]c1cccc(S(=O)(=O)OC)c1 + [H]   82.7
C-O   [CH3] + COS(=O)(=O)c1cccc(C[O])c1   83.7
C-O   COCc1cccc(S([O])(=O)=O)c1 + [CH3]   86.7
C-S   COCc1c[c]ccc1 + CO[S](=O)=O         88.7
C-H   [CH2]OCc1cccc(S(=O)(=O)OC)c1 + [H]  97.6
C-C   [CH2]OC + COS(=O)(=O)c1c[c]ccc1     99.6
C-H   [CH2]OS(=O)(=O)c1cccc(COC)c1 + [H]  102.1
C-H   COCc1[c]ccc(S(=O)(=O)OC)c1 + [H]    112.9
C-H   COCc1c[c]cc(S(=O)(=O)OC)c1 + [H]    113.3
C-H   COCc1[c]c(S(=O)(=O)OC)ccc1 + [H]    115.1
C-H   COCc1cc[c]c(S(=O)(=O)OC)c1 + [H]    115.3

**COS(=O)(=O)c1cccc(-c2ccc(N)cc2)c1**

bond  radicals formed                              bond dissociation enthalpy (kcal/mol)
O-S   C[O] + Nc1ccc(-c2cccc([S](=O)=O)c2)cc1       80.3
C-O   [CH3] + Nc1ccc(-c2cccc(S([O])(=O)=O)c2)cc1   86.8
C-S   CO[S](=O)=O + Nc1ccc(-c2c[c]ccc2)cc1         89.4
N-H   COS(=O)(=O)c1cccc(-c2ccc([NH])cc2)c1 + [H]   90.8
C-H   [CH2]OS(=O)(=O)c1cccc(-c2ccc(N)cc2)c1 + [H]  100.6
C-N   COS(=O)(=O)c1cccc(-c2cc[c]cc2)c1 + [NH2]     105.0
C-H   COS(=O)(=O)c1cccc(-c2[c]cc(N)cc2)c1 + [H]    112.4
C-H   COS(=O)(=O)c1cc[c]c(-c2ccc(N)cc2)c1 + [H]    112.7
C-H   COS(=O)(=O)c1c[c]cc(-c2ccc(N)cc2)c1 + [H]    113.1
C-H   COS(=O)(=O)c1cccc(-c2c[c]c(N)cc2)c1 + [H]    113.4
C-H   COS(=O)(=O)c1[c]c(-c2ccc(N)cc2)ccc1 + [H]    114.1
C-H   COS(=O)(=O)c1[c]ccc(-c2ccc(N)cc2)c1 + [H]    115.2
C-C   COS(=O)(=O)c1c[c]ccc1 + Nc1cc[c]cc1          120.4

**COS(=O)(=O)c1cccc(C#N)c1**

bond  radicals formed                     bond dissociation enthalpy (kcal/mol)
O-S   C[O] + N#Cc1cccc([S](=O)=O)c1       80.1
C-S   CO[S](=O)=O + N#Cc1c[c]ccc1         86.3
C-O   [CH3] + N#Cc1cccc(S([O])(=O)=O)c1   86.8
C-H   [CH2]OS(=O)(=O)c1cccc(C#N)c1 + [H]  101.7
C-H   COS(=O)(=O)c1c[c]cc(C#N)c1 + [H]    114.1
C-H   COS(=O)(=O)c1cc[c]c(C#N)c1 + [H]    114.9
C-H   COS(=O)(=O)c1[c]ccc(C#N)c1 + [H]    115.5
C-H   COS(=O)(=O)c1[c]c(C#N)ccc1 + [H]    116.8
C-C   COS(=O)(=O)c1c[c]ccc1 + [C]#N       131.2

**COS(=O)(=O)c1cccc(C(C)=O)c1**

bond  radicals formed                        bond dissociation enthalpy (kcal/mol)
O-S   C[O] + CC(=O)c1cccc([S](=O)=O)c1       80.5
C-C   COS(=O)(=O)c1cccc([C]=O)c1 + [CH3]     86.4
C-O   [CH3] + CC(=O)c1cccc(S([O])(=O)=O)c1   87.2
C-S   CO[S](=O)=O + CC(=O)c1c[c]ccc1         88.4
C-H   [CH2]C(=O)c1cccc(S(=O)(=O)OC)c1 + [H]  97.5
C-C   COS(=O)(=O)c1c[c]ccc1 + C[C]=O         98.0
C-H   [CH2]OS(=O)(=O)c1cccc(C(C)=O)c1 + [H]  100.6
C-H   COS(=O)(=O)c1c[c]cc(C(C)=O)c1 + [H]    113.4
C-H   COS(=O)(=O)c1cc[c]c(C(C)=O)c1 + [H]    113.9
C-H   COS(=O)(=O)c1[c]c(C(C)=O)ccc1 + [H]    114.0
C-H   COS(=O)(=O)c1[c]ccc(C(C)=O)c1 + [H]    114.9

**COS(=O)(=O)c1cccc(C(C)C)c1**

bond  radicals formed                       bond dissociation enthalpy (kcal/mol)
C-C   C[CH]c1cccc(S(=O)(=O)OC)c1 + [CH3]    76.8
O-S   C[O] + CC(C)c1cccc([S](=O)=O)c1       80.3
C-O   [CH3] + CC(C)c1cccc(S([O])(=O)=O)c1   86.7
C-H   COS(=O)(=O)c1cccc([C](C)C)c1 + [H]    86.8
C-S   CO[S](=O)=O + CC(C)c1c[c]ccc1         89.2
C-H   [CH2]OS(=O)(=O)c1cccc(C(C)C)c1 + [H]  100.5
C-H   [CH2]C(C)c1cccc(S(=O)(=O)OC)c1 + [H]  101.8
C-C   COS(=O)(=O)c1c[c]ccc1 + C[CH]C        102.0
C-H   COS(=O)(=O)c1cc[c]c(C(C)C)c1 + [H]    112.9
C-H   COS(=O)(=O)c1c[c]cc(C(C)C)c1 + [H]    113.1
C-H   COS(=O)(=O)c1[c]c(C(C)C)ccc1 + [H]    113.9
C-H   COS(=O)(=O)c1[c]ccc(C(C)C)c1 + [H]    115.0